Vibrations (calculated, gas phase, harmonic):

**CC#C[C@H]1C=CCC[C@H]1c1ccccc1, C15H16**

Harmonic vibrations (cm^-1): 29, 30, 46, 66, 100, 117, 176, 224, 248, 260, 297, 333, 384, 410, 418, 460, 512, 533, 583, 626, 638, 680, 709, 732, 768, 792, 854, 859, 880, 914, 929, 979, 984, 984, 994, 1002, 1019, 1049, 1053, 1056, 1058, 1073, 1088, 1114, 1156, 1172, 1187, 1202, 1211, 1240, 1255, 1292, 1308, 1322, 1343, 1352, 1362, 1377, 1409, 1418, 1421, 1483, 1488, 1492, 1493, 1500, 1534, 1631, 1653, 1702, 2313, 3012, 3014, 3028, 3037, 3045, 3065, 3089, 3117, 3120, 3156, 3162, 3178, 3179, 3188, 3198, 3206
Zero-point energy: 694.9 kJ/mol
Entropy at 298.15 K (vibrations below 60 cm^-1 counted as 60): 495.2 J/(mol K)
Rotational constants (GHz): 0.818, 0.468, 0.358

**CC#C[C@H]1C=CCC[C@@H]1c1ccccc1, C15H16**

Harmonic vibrations (cm^-1): 12, 28, 39, 72, 95, 110, 170, 239, 241, 272, 291, 316, 383, 410, 416, 450, 507, 553, 554, 607, 628, 667, 710, 734, 770, 798, 854, 856, 884, 920, 935, 968, 985, 988, 1002, 1004, 1019, 1050, 1056, 1057, 1058, 1088, 1098, 1111, 1172, 1176, 1188, 1200, 1214, 1234, 1248, 1284, 1306, 1313, 1342, 1354, 1368, 1378, 1399, 1418, 1422, 1483, 1488, 1493, 1493, 1496, 1533, 1632, 1654, 1701, 2316, 2998, 3018, 3025, 3036, 3047, 3066, 3087, 3120, 3121, 3157, 3168, 3172, 3181, 3184, 3193, 3206
Zero-point energy: 694.4 kJ/mol
Entropy at 298.15 K (vibrations below 60 cm^-1 counted as 60): 496.6 J/(mol K)
Rotational constants (GHz): 0.725, 0.490, 0.331